Electron affinities of radicals (calculated, isolated molecules, 298.15 K, from a machine-learned potential, ±0.5 kcal/mol)

radical	anion	electron affinity (kcal/mol)
[NH]CCN=CCC1CC1	[NH-]CCN=CCC1CC1	22.3
NCCN=CCC[O]	NCCN=CCC[O-]	54.5
NCCN=CC[O]	NCCN=CC[O-]	49.9
[NH]CCN=CCc1ccccc1	[NH-]CCN=CCc1ccccc1	28.3
[NH]CN=CCC(F)(F)F	[NH-]CN=CCC(F)(F)F	30.5
[NH]CN=CCC1CC1	[NH-]CN=CCC1CC1	23.5
[NH]CN=CCC=O	[NH-]CN=CCC=O	28.9
NCN=C[CH]C=O	NCN=C[CH-]C=O	57.9
[NH]CN=CCCl	[NH-]CN=CCCl	28.8
[NH]CN=CC[N+](=O)[O-]	[NH-]CN=CC[N+](=O)[O-]	33.7
[O]C(=O)CC=NCCc1ccccc1	O=C([O-])CC=NCCc1ccccc1	86.7
O=C(O)[CH]C=NCCc1ccccc1	O=C(O)[CH-]C=NCCc1ccccc1	60.0
[O]C(=O)CC=NCF	O=C([O-])CC=NCF	85.9
O=C(O)[CH]C=NCF	O=C(O)[CH-]C=NCF	67.7
[O]C(=O)CC=NCS	O=C([O-])CC=NCS	88.9
O=C(O)[CH]C=NCS	O=C(O)[CH-]C=NCS	66.0
O=C(O)CC=NC[S]	O=C(O)CC=NC[S-]	64.3